Computed conformers (isolated molecules, atoms numbered as in the SMILES, hydrogens last, machine-learned potential, ±0.4 kJ/mol):

**COc1nc(-c2ccccc2)cs1**

conformer: shape, relative energy (kJ/mol)
1: C1-O2-C3-N4 -1°; N4-C5-C6-C7 -17°, 0.0
2: C1-O2-C3-N4 180°; N4-C5-C6-C7 167°, 12.6

**COc1nc(O)cs1**

1: C1-O2-C3-N4 0°; N4-C5-O6-H12 0°, 0.0
2: C1-O2-C3-N4 -180°; N4-C5-O6-H12 0°, 9.4
3: C1-O2-C3-N4 0°; N4-C5-O6-H12 180°, 10.1
4: C1-O2-C3-N4 180°; N4-C5-O6-H12 179°, 22.8

**COc1nc([N+](=O)[O-])cs1**

1: C1-O2-C3-N4 -1°; N4-C5-N6-O7 0°, 0.0
2: C1-O2-C3-N4 179°; N4-C5-N6-O7 1°, 16.0

**COc1nccs1**

1: C1-O2-C3-N4 0°, 0.0
2: C1-O2-C3-N4 180°, 13.0